Calculated geometry and vibrations (gas phase, Å, at the energy minimum):

N[C@@H](O)N1CCCC[C@H](S(=O)(=O)c2cnc3ccccc3n2)[C@@H]1Cl, C15H19ClN4O3S:

43
N[C@@H](O)N1CCCC[C@H](S(=O)(=O)c2cnc3ccccc3n2)[C@@H]1Cl C15H19ClN4O3S
N -2.6042 4.2897 -0.4998
C -3.1522 2.9632 -0.5628
O -4.0921 3.0137 -1.6051
N -2.0695 2.0175 -0.7849
C -1.3957 2.1639 -2.0794
C 0.1002 1.8758 -1.9887
C 0.4938 0.4045 -2.1648
C -0.5149 -0.5984 -1.6038
C -1.0950 -0.1642 -0.2612
S -1.4218 -1.5808 0.7904
O -1.9944 -2.6717 0.0613
O -2.0460 -1.1042 1.9898
C 0.2502 -2.0920 1.1917
C 0.5341 -3.4805 1.2581
N 1.7276 -3.9153 1.5817
C 2.6746 -2.9697 1.8361
C 3.9835 -3.3812 2.1757
C 4.9490 -2.4411 2.4249
C 4.6516 -1.0593 2.3480
C 3.3911 -0.6340 2.0211
C 2.3799 -1.5861 1.7590
N 1.1301 -1.1584 1.4314
C -2.3280 0.7316 -0.3050
Cl -3.6792 -0.1579 -1.2849
H -3.3583 4.9617 -0.5298
H -2.0857 4.4129 0.3580
H -3.6441 2.6377 0.3624
H -4.4658 2.1305 -1.6971
H -1.5518 3.1989 -2.3681
H -1.8779 1.5345 -2.8347
H 0.6153 2.4648 -2.7486
H 0.4468 2.2497 -1.0241
H 1.4646 0.2422 -1.6924
H 0.6253 0.1842 -3.2251
H -1.3421 -0.7550 -2.2940
H -0.0297 -1.5699 -1.4977
H -0.3500 0.3778 0.3277
H -0.2389 -4.2023 1.0341
H 4.1856 -4.4411 2.2278
H 5.9505 -2.7532 2.6841
H 5.4294 -0.3374 2.5508
H 3.1358 0.4140 1.9581
H -2.7819 0.7846 0.6798

Harmonic vibrations (cm^-1): 17, 24, 34, 64, 74, 90, 107, 126, 144, 158, 170, 178, 209, 218, 232, 245, 251, 262, 279, 310, 341, 355, 375, 402, 421, 442, 456, 474, 492, 494, 512, 528, 537, 544, 582, 607, 623, 649, 679, 693, 702, 759, 767, 778, 780, 810, 833, 877, 883, 887, 892, 919, 957, 966, 980, 986, 998, 1010, 1023, 1029, 1032, 1088, 1106, 1118, 1122, 1138, 1147, 1162, 1168, 1189, 1201, 1224, 1229, 1240, 1256, 1266, 1273, 1297, 1299, 1312, 1322, 1331, 1351, 1362, 1370, 1383, 1391, 1401, 1402, 1412, 1431, 1439, 1446, 1478, 1489, 1495, 1499, 1504, 1512, 1530, 1588, 1609, 1640, 1659, 2983, 3017, 3035, 3046, 3058, 3062, 3073, 3092, 3113, 3134, 3137, 3192, 3201, 3205, 3211, 3216, 3528, 3624, 3779
Zero-point energy: 215.6 kcal/mol
Entropy at 298.15 K (vibrations below 60 cm^-1 counted as 60): 639.1 J/(mol K)
Rotational constants (GHz): 0.421, 0.120, 0.105

N[C@@H](O)c1c[nH]nn1, C3H6N4O:

14
N[C@@H](O)c1c[nH]nn1 C3H6N4O
N -1.0239 -1.0925 -1.3456
C 0.0416 -1.1863 -0.3907
O 1.2747 -1.5250 -1.0042
C 0.1805 0.1121 0.3417
C -0.7447 1.0790 0.6337
N -0.0360 1.9967 1.3272
N 1.2468 1.6399 1.4616
N 1.3777 0.4912 0.8631
H -0.7476 -0.4633 -2.0896
H -1.1842 -1.9984 -1.7642
H -0.2305 -1.9740 0.3178
H 1.9787 -1.1227 -0.4821
H -1.7899 1.1751 0.4114
H -0.3432 2.8683 1.7199

Harmonic vibrations (cm^-1): 63, 183, 198, 337, 346, 408, 495, 534, 596, 652, 718, 775, 830, 886, 988, 1013, 1060, 1086, 1124, 1134, 1212, 1267, 1302, 1317, 1356, 1375, 1472, 1507, 1610, 1673, 3026, 3303, 3505, 3595, 3669, 3766
Zero-point energy: 69.2 kcal/mol
Entropy at 298.15 K (vibrations below 60 cm^-1 counted as 60): 350.5 J/(mol K)
Rotational constants (GHz): 4.793, 1.593, 1.237

N[C@@H](O)c1cc(OC(=O)c2ccccc2)oc1NO, C12H12N2O5:

31
N[C@@H](O)c1cc(OC(=O)c2ccccc2)oc1NO C12H12N2O5
N 1.4220 -4.6569 -0.3295
C 0.1710 -4.1094 0.2093
O -0.1078 -4.7580 1.4280
C 0.2814 -2.6239 0.3401
C -0.7452 -1.6459 0.0698
C -0.1964 -0.4516 0.3539
O -0.6791 0.8143 0.3231
C -0.2710 1.5733 -0.7548
O 0.4238 1.1348 -1.6244
C -0.7986 2.9539 -0.6769
C -0.4604 3.8301 -1.7082
C -0.9233 5.1375 -1.6823
C -1.7234 5.5704 -0.6283
C -2.0610 4.6959 0.3994
C -1.6001 3.3854 0.3794
O 1.0827 -0.5787 0.8071
C 1.3490 -1.9084 0.7842
N 2.6438 -2.2759 1.1418
O 2.6263 -3.5118 1.8579
H 1.2966 -5.6441 -0.5146
H 1.6619 -4.1992 -1.2006
H -0.6857 -4.3431 -0.4256
H 0.5413 -4.4325 2.0632
H -1.7411 -1.8211 -0.2953
H 0.1629 3.4705 -2.5138
H -0.6613 5.8183 -2.4792
H -2.0829 6.5894 -0.6079
H -2.6818 5.0343 1.2163
H -1.8555 2.7011 1.1740
H 3.0452 -1.5996 1.7775
H 2.5671 -4.1490 1.1167

Harmonic vibrations (cm^-1): 27, 30, 37, 61, 70, 128, 148, 155, 163, 216, 233, 266, 287, 321, 339, 378, 410, 425, 440, 462, 466, 512, 543, 564, 624, 630, 658, 684, 696, 704, 716, 751, 757, 794, 806, 814, 857, 868, 868, 943, 961, 989, 1002, 1016, 1016, 1018, 1039, 1048, 1074, 1080, 1106, 1146, 1163, 1176, 1196, 1239, 1272, 1281, 1313, 1321, 1337, 1352, 1352, 1418, 1455, 1486, 1492, 1530, 1589, 1632, 1633, 1651, 1664, 1689, 1817, 3051, 3187, 3198, 3207, 3215, 3223, 3271, 3470, 3497, 3552, 3588, 3758
Zero-point energy: 149.6 kcal/mol
Entropy at 298.15 K (vibrations below 60 cm^-1 counted as 60): 548.4 J/(mol K)
Rotational constants (GHz): 1.258, 0.144, 0.142